# Isomers, computed (gas phase, 298.15 K)

## C5H9NO3S (±0.5 kcal/mol)

isomer,relative enthalpy (kcal/mol)
C[S@](=O)CNC(=O)CC=O,0.0
CS[C@]1([N+](=O)[O-])CCCO1,53.5
C=C[C@H](CS(C)(=O)=O)N=O,60.1

## C12H18N2O2S2 (±0.8 kcal/mol)

isomer,relative enthalpy (kcal/mol)
CS(=O)(=O)[C@]12CSC[C@H]1CC[C@H]2Cn1cccn1,0.0
CO[C@]1(NC(=O)c2cccs2)[C@H](C)C[C@@]1(N)SC,1.7
c1nc(O[C@H]2OCC[C@H]3CCSC[C@@H]3CS2)c[nH]1,4.9
CO[C@H]1CCO[C@@H]1S[C@H]1S[C@H]2CC[C@@H](C#N)N[C@H]12,32.8

## C7H15PS (±0.19 kcal/mol)

isomer,relative enthalpy (kcal/mol)
CS[C@H]1CC[C@@H]1P(C)C,0.0
CS[C@H]1CC[C@H]1P(C)C,0.9

## C11H16ClN5O4S (±0.9 kcal/mol)

isomer,relative enthalpy (kcal/mol)
N[C@]1(C(=O)Nc2c(NO)ccc(Cl)c2S(N)(=O)=O)CCNC1,0.0
CS(=O)(=O)c1c([N+](=O)[O-])nnn1C/C(Cl)=C/[C@H]1CCCNC1,85.3

## C12H13NO2 (±0.2 kcal/mol)

isomer,relative enthalpy (kcal/mol)
COc1ccc([C@H](O)/C=C/CC#N)cc1,0.0
COc1ccc([C@H](O)/C=C\CC#N)cc1,2.1

## C15H27N5O3 (±0.3 kcal/mol)

isomer,relative enthalpy (kcal/mol)
COc1[nH]cnc1C(=O)NC[C@H](C)C[C@@H]1CCNCC[C@@H]1NO,0.0
COc1[nH]cnc1C(=O)NC[C@H](C)C[C@H]1CCNCC[C@@H]1NO,0.2
COc1[nH]cnc1C(=O)NC[C@H](C)C[C@@H]1CCNCC[C@H]1NO,0.7
COc1[nH]cnc1C(=O)NC[C@H](C)C[C@H]1CCNCC[C@H]1NO,1.2

## C10H14O2 (±0.5 kcal/mol)

isomer,relative enthalpy (kcal/mol)
C#CC[C@@H]1CC[C@@H](C(=O)O)CC1,0.0
C=C(C)C(=O)CCC(=O)C(=C)C,3.7
CC(=O)/C=C/[C@H]1C[C@@H]1CC(C)=O,12.0
C=C/C(O)=C/C(=O)CC1CCC1,12.8

## C10H9BrClN (±0.6 kcal/mol)

isomer,relative enthalpy (kcal/mol)
N#CCC[C@H](Br)c1ccc(Cl)cc1,0.0
N#CC[C@H](Br)Cc1ccc(Cl)cc1,0.2
N#Cc1ccc(CC[C@H](Cl)Br)cc1,1.8